## Proton affinities of C=CC1CC2CCC2S1 (computed, gas phase, 298.15 K, ±0.02 eV)

{"ion_formed": "C=CC1CC2CCC2[SH+]1", "atom": "S", "proton_affinity_ev": 8.975}